## Acidities (computed, gas phase, 298.15 K, from a machine-learned potential, ±0.02 eV)

### CS(=O)(=O)OC1CCCC1CN

ion formed: atom; deprotonation enthalpy (eV)
[CH2-]S(=O)(=O)OC1CCCC1CN: C; 15.588
CS(=O)(=O)OC1CCCC1C[NH-]: N; 16.359

### N#Cc1n[nH]cc1C(O)C1CCCO1

N#Cc1n[n-]cc1C(O)C1CCCO1: N; 14.416
N#Cc1n[nH]cc1C([O-])C1CCCO1: O; 15.591

### C=CC(CN)CCC(C)=O

C=CC(CN)C[CH-]C(C)=O: C; 15.730
C=CC(CN)CCC([CH2-])=O: C; 15.759
C=CC(C[NH-])CCC(C)=O: N; 16.793

### O=C(OC=NO)c1nnsc1N(CF)C(F)C(=O)O

O=C(OC=NO)c1nnsc1N(CF)C(F)C(=O)[O-]: O; 13.747
O=C(OC=NO)c1nnsc1N(CF)[C-](F)C(=O)O: C; 14.680
O=C(OC=N[O-])c1nnsc1N(CF)C(F)C(=O)O: O; 14.785

### CC(CF)CCO

CC(CF)CC[O-]: O; 16.031

### C(=Nc1nnns1)N1CCCC(CCCC2CCNCC2)C1

C(=Nc1nnns1)N1CCCC(CCCC2CC[N-]CC2)C1: N; 16.525